**Enthalpies of isomers, calculated (gas phase, 298.15 K)**

C13H18O (±0.01 eV):

| isomer | enthalpy above the lowest of these (eV) |
| --- | --- |
| CC(C)(C)[C@@H]1O[C@H]1Cc1ccccc1 | 0.000 |
| CC(C)(C)[C@@H]1O[C@@H]1Cc1ccccc1 | 0.204 |

C4H4FNO3 (±0.008 eV):

| isomer | enthalpy above the lowest of these (eV) |
| --- | --- |
| O=C(O)CC(=O)/N=C/F | 0.000 |
| O=C(O)CC(=O)/N=C\F | 0.085 |

C3H5F3N2O4S (±0.02 eV):

| isomer | enthalpy above the lowest of these (eV) |
| --- | --- |
| O=[N+]([O-])CS(=O)(=O)NCC(F)(F)F | 1.948 |
| CS(=O)(=O)NC(=O)NOC(F)(F)F | 0.000 |

C8H12N3OP (±0.01 eV):

| isomer | enthalpy above the lowest of these (eV) |
| --- | --- |
| Cc1cnncc1/C=N\OP(C)C | 0.117 |
| Cc1cnncc1/C=N/OP(C)C | 0.000 |